**Bonds broken and formed (computed, gas phase, 298.15 K, bond dissociation enthalpies in kcal/mol, ±0.6 kcal/mol)**

C=C(C=CS(C)(=O)=O)c1ccccc1 + chloromethane, CCl → methane, C + C=C(C=CS(C)(=O)=O)c1ccccc1Cl: ΔH -4.8 kcal/mol
  broken: H-C in C=C(C=CS(C)(=O)=O)c1ccccc1 112.8, C-Cl in chloromethane, CCl 83.6
  formed: H-C in methane, C 104.7, C-Cl in C=C(C=CS(C)(=O)=O)c1ccccc1Cl 96.5

C=C(C)C1CCC=CC1C1CC1 + hydrogen sulfide, S → mercaptocyclopropane, SC1CC1 + C=C(C)C1CC=CCC1: ΔH 6.2 kcal/mol
  broken: C-C in C=C(C)C1CCC=CC1C1CC1 82.9, S-H in hydrogen sulfide, S 90.9
  formed: C-S in mercaptocyclopropane, SC1CC1 83.5, C-H in C=C(C)C1CC=CCC1 84.1